# Isomers of C11H11F3N2O, calculated (gas phase, 298.15 K, ±0.012 eV)

| isomer | ΔH relative to the lowest isomer listed (eV) |
| --- | --- |
| C=C[C@@H](N/C=C\c1ccncc1)OC(F)(F)F | 0.006 |
| C=C[C@@H](N/C=C/c1ccncc1)OC(F)(F)F | 0.000 |